Reaction enthalpies from bond strengths, computed (isolated molecules, 298.15 K, bond dissociation enthalpies in kJ/mol, from a machine-learned potential, ±2 kJ/mol):

C=C(C)CCOC(C)=O + hydrogen peroxide (OO) -> peracetic acid (CC(=O)OO) + C=C(C)CCO; broken O-C in C=C(C)CCOC(C)=O 375.9, O-O in hydrogen peroxide (OO) 209.5; formed O-O in peracetic acid (CC(=O)OO) 191.6, C-O in C=C(C)CCO 399.1; ΔH 585.4 - 590.7 = -5.3 kJ/mol